**Computed geometry of N#C/C=C\c1cccc([N+](=O)[O-])c1, C9H6N2O2 (isolated molecules, Å, at the energy minimum)**

Rotational constants (GHz): 2.272, 0.406, 0.344

19
C9H6N2O2
N -2.45 -1.56 3.15
C -0.55 0.44 1.01
O 2.18 0.60 -3.06
H -0.40 2.49 1.58
H -1.18 0.19 1.85
H 0.92 -0.91 -1.75
N 1.89 1.49 -2.27
C -1.96 -2.01 2.20
C -0.19 -0.55 0.07
C 0.69 2.11 -0.22
C -0.61 -1.95 0.14
O 2.24 2.65 -2.37
C -0.11 1.75 0.86
H -1.56 -3.65 0.91
C 1.04 1.13 -1.13
C -1.36 -2.59 1.05
C 0.62 -0.18 -1.00
H 1.04 3.12 -0.35
H -0.24 -2.56 -0.67